Bond strengths of COC(=O)CC(=O)C(C)(C)C, computed (isolated molecules, 298.15 K, from a machine-learned potential, ±0.02 eV)

bond: radicals formed; bond dissociation enthalpy (eV)
C-C: [CH2]C(=O)OC + CC(C)(C)[C]=O; 3.327
C-C: COC(=O)CC(=O)[C](C)C + methyl radical ([CH3]); 3.335
C-C: COC(=O)C[C]=O + tert-butyl radical (C[C](C)C); 3.506
C-C: CO[C]=O + [CH2]C(=O)C(C)(C)C; 3.730
C-O: methyl radical ([CH3]) + CC(C)(C)C(=O)CC([O])=O; 3.836
C-H: COC(=O)[CH]C(=O)C(C)(C)C + hydrogen atom ([H]); 4.141
C-H: [CH2]OC(=O)CC(=O)C(C)(C)C + hydrogen atom ([H]); 4.325
C-O: methoxy radical (C[O]) + CC(C)(C)C(=O)C[C]=O; 4.348
C-H: [CH2]C(C)(C)C(=O)CC(=O)OC + hydrogen atom ([H]); 4.399